## Enthalpies of isomers of C14H14BrN3O3S (computed, gas phase, 298.15 K, from a machine-learned potential, ±0.3 kcal/mol)

isomer: enthalpy above the lowest of these (kcal/mol)
- O=C(NCCCc1ccccc1)c1nc(S/C=N/O)oc1Br: 3.4
- O=C(NCCCc1ccccc1)c1nc(S/C=N\O)oc1Br: 0.0